**Geometry and vibrations (calculated, isolated molecules, Å, at the energy minimum)**

CO[C@@H]1CN[C@H]1/N=C/NNc1cncnc1, C9H14N6O

30
CO[C@@H]1CN[C@H]1/N=C/NNc1cncnc1 C9H14N6O
H 0.60 1.63 2.16
N -3.05 0.56 -0.81
H -3.09 0.52 -2.98
C -1.62 0.97 -0.83
N -0.69 0.19 2.57
H 1.01 0.91 -1.87
H 1.11 -0.83 -2.24
C 0.80 0.15 -2.63
H 1.35 0.37 -3.54
H -1.46 1.95 -1.29
N -0.86 0.91 0.39
H 4.31 -2.21 0.59
H 0.65 -1.99 2.47
N 2.48 -2.24 1.53
C -1.37 -0.15 -1.87
H -3.70 1.33 -0.82
C 3.52 -1.60 1.01
C -1.42 0.41 1.42
H -3.40 -1.06 -2.21
C 1.58 -0.10 2.04
C 2.71 0.46 1.46
O -0.57 0.13 -2.97
H -1.04 -1.06 -1.36
C -2.87 -0.12 -2.12
H 2.83 1.54 1.40
H -1.19 0.27 3.44
H -2.45 0.09 1.46
N 0.60 0.73 2.63
N 3.69 -0.28 0.94
C 1.51 -1.48 2.05

Frequencies (harmonic, cm-1): 13, 19, 29, 71, 88, 116, 168, 181, 191, 212, 254, 281, 366, 384, 402, 417, 444, 477, 489, 522, 600, 632, 634, 661, 738, 770, 804, 860, 894, 916, 919, 967, 980, 986, 987, 1003, 1036, 1048, 1053, 1070, 1119, 1137, 1147, 1165, 1186, 1189, 1205, 1214, 1233, 1248, 1262, 1278, 1313, 1314, 1360, 1366, 1370, 1385, 1412, 1450, 1460, 1486, 1492, 1500, 1514, 1524, 1545, 1626, 1629, 1714, 3008, 3017, 3039, 3051, 3071, 3120, 3122, 3150, 3152, 3195, 3199, 3470, 3539, 3619
Zero-point energy: 648 kJ/mol
Entropy at 298.15 K (vibrations below 60 cm^-1 counted as 60): 513.3 J/(mol K)
Rotational constants (GHz): 0.810, 0.345, 0.276

CO[C@@H]1CN[C@@]2(OC)[C@](CF)(CC[C@]2(OC)P(C)C)C1, C14H27FNO3P

47
CO[C@@H]1CN[C@@]2(OC)[C@](CF)(CC[C@]2(OC)P(C)C)C1 C14H27FNO3P
C 0.89 -1.46 -0.32
H -1.53 1.72 -2.17
F -0.26 1.01 -3.57
H -0.61 -4.09 -0.38
H 0.11 0.62 2.08
N 0.45 0.90 1.17
P -1.81 -1.97 -0.70
H -3.31 1.65 1.25
H 2.11 -0.25 -1.64
H 1.26 -1.55 2.49
C -2.30 1.29 1.43
H -2.36 -4.29 -0.44
H 4.81 1.21 -0.61
C -0.44 0.47 0.14
H 0.24 2.88 -1.43
H 1.67 -1.25 0.41
H 3.68 1.68 -1.89
C 0.96 2.07 -1.32
O -1.72 1.11 0.15
O -0.65 -1.41 1.68
H -1.76 2.05 2.01
H -1.50 -0.05 -2.41
H 0.16 3.02 1.08
C -1.56 -3.67 -0.04
C 1.06 -0.51 -1.52
H -3.19 -1.67 1.30
H -4.10 -2.30 -0.09
H 4.30 2.90 -0.76
C 0.36 -2.15 2.34
H 0.96 -2.50 -0.62
C 0.95 2.26 1.12
C -0.47 -1.09 0.29
O 2.94 1.56 0.05
C -0.89 0.85 -2.33
C 3.98 1.86 -0.86
H 2.15 3.44 -0.19
C -3.34 -1.58 0.22
H -2.34 0.36 2.00
H -0.05 -2.42 3.30
H 1.56 2.07 -2.24
H 0.62 -3.06 1.79
H 1.55 2.43 2.02
H -1.60 -3.69 1.05
C 0.19 0.74 -1.26
C 1.81 2.40 -0.11
H -3.69 -0.58 -0.02
H 0.73 -0.99 -2.44

Frequencies (harmonic, cm-1): 43, 63, 76, 96, 97, 110, 120, 142, 147, 162, 187, 187, 213, 218, 220, 229, 240, 250, 260, 269, 273, 289, 306, 310, 322, 356, 367, 380, 390, 392, 432, 451, 477, 540, 578, 602, 635, 666, 674, 699, 726, 740, 794, 835, 846, 865, 871, 888, 901, 931, 936, 969, 970, 983, 1004, 1031, 1038, 1044, 1070, 1099, 1106, 1119, 1136, 1142, 1146, 1159, 1170, 1175, 1186, 1188, 1201, 1214, 1226, 1232, 1236, 1257, 1264, 1304, 1304, 1309, 1320, 1328, 1345, 1351, 1372, 1395, 1398, 1406, 1419, 1464, 1470, 1474, 1474, 1476, 1480, 1485, 1486, 1488, 1493, 1498, 1499, 1505, 1506, 1507, 1518, 1526, 1527, 1530, 2962, 2984, 2995, 3019, 3023, 3032, 3033, 3035, 3052, 3066, 3073, 3089, 3090, 3095, 3097, 3099, 3118, 3119, 3119, 3126, 3130, 3133, 3136, 3138, 3150, 3157, 3596
Zero-point energy: 1074 kJ/mol
Entropy at 298.15 K (vibrations below 60 cm^-1 counted as 60): 634.7 J/(mol K)
Rotational constants (GHz): 0.469, 0.264, 0.243

CO[C@@H]1CN[C@@]23CCC[C@@H]2CCC[C@@H]13, C12H21NO

35
CO[C@@H]1CN[C@@]23CCC[C@@H]2CCC[C@@H]13 C12H21NO
H -3.29 -0.88 -2.73
C -2.56 -1.70 -2.78
H -2.64 -0.41 1.06
H -2.10 1.84 2.00
H -1.88 -1.50 -3.61
H 2.58 2.41 1.09
C 0.75 -0.28 0.23
C -1.61 -0.11 1.25
O -1.87 -1.84 -1.56
C 0.17 -0.50 -2.02
H 0.23 -1.22 -2.84
H 2.93 1.38 -0.30
H -1.80 0.20 -1.37
H 0.33 1.42 2.42
H 1.48 -1.69 -1.03
H 0.60 1.73 -0.59
N 1.28 -0.69 -1.09
H 0.23 0.50 -2.45
H 2.04 -1.79 1.11
H -1.80 1.81 0.28
H 3.74 -0.14 1.29
H -3.08 -2.63 -2.97
C -0.01 1.80 1.45
C -0.69 -0.79 0.24
H -1.36 -0.48 2.25
C 0.89 1.25 0.35
H 1.05 -0.91 2.26
C -1.15 -0.67 -1.22
C -1.46 1.40 1.24
H -0.66 -1.87 0.44
C 1.65 -0.80 1.35
C 2.76 0.26 1.55
H 2.81 0.57 2.59
C 2.38 1.44 0.64
H 0.10 2.89 1.49

Frequencies (harmonic, cm-1): 45, 57, 113, 143, 169, 206, 212, 255, 279, 293, 325, 354, 393, 443, 452, 477, 540, 595, 674, 689, 727, 751, 786, 809, 831, 851, 885, 894, 909, 928, 967, 976, 992, 1000, 1035, 1050, 1062, 1074, 1083, 1088, 1097, 1129, 1153, 1164, 1171, 1184, 1187, 1220, 1222, 1243, 1251, 1257, 1280, 1287, 1299, 1310, 1313, 1324, 1341, 1346, 1357, 1372, 1374, 1381, 1390, 1393, 1416, 1459, 1481, 1487, 1488, 1491, 1495, 1498, 1501, 1507, 1517, 1519, 2987, 2996, 3014, 3018, 3021, 3031, 3037, 3046, 3050, 3053, 3055, 3066, 3068, 3071, 3077, 3084, 3103, 3108, 3120, 3140, 3493
Zero-point energy: 843 kJ/mol
Entropy at 298.15 K (vibrations below 60 cm^-1 counted as 60): 461.6 J/(mol K)
Rotational constants (GHz): 1.223, 0.543, 0.456

CO[C@@H]1CN[C@@]23CCC[C@H]2CCC[C@@H]13, C12H21NO

35
CO[C@@H]1CN[C@@]23CCC[C@H]2CCC[C@@H]13 C12H21NO
C 0.07 -1.37 2.57
H 1.13 1.36 -0.33
H -1.19 2.08 -1.60
C 0.47 -2.39 1.47
H -0.38 4.44 0.84
H -1.89 -1.22 0.70
H -0.68 4.19 -0.90
H -2.68 0.95 0.55
H 0.98 0.55 2.07
C 1.45 -1.01 -2.05
H -2.81 0.43 -1.13
C -2.12 0.57 -0.30
H -0.90 -1.61 2.99
H 1.73 -2.94 -1.11
C 0.92 -1.52 0.30
C 0.48 0.17 -2.03
H 2.45 -0.67 -1.76
C -1.02 1.60 -0.63
H 1.53 -1.40 -3.07
H -0.77 0.65 2.21
H 0.78 -1.38 3.39
C 1.01 -2.11 -1.09
H -0.39 -3.00 1.16
H 0.76 3.49 -0.13
H 1.91 -1.12 0.56
H 0.83 0.96 -2.70
C -0.04 -0.33 0.38
N -1.41 -0.69 -0.02
C 0.26 0.77 -0.63
C -0.29 3.73 0.02
C 0.05 0.01 1.87
O -1.05 2.60 0.38
H 0.04 -2.50 -1.39
H -0.48 -0.17 -2.41
H 1.24 -3.09 1.80

Frequencies (harmonic, cm-1): 47, 106, 111, 135, 164, 182, 196, 233, 256, 313, 325, 375, 397, 436, 461, 490, 511, 574, 601, 639, 720, 760, 788, 836, 865, 873, 879, 899, 915, 920, 971, 976, 986, 1014, 1020, 1028, 1060, 1075, 1079, 1111, 1122, 1128, 1146, 1150, 1175, 1186, 1188, 1213, 1218, 1229, 1245, 1258, 1264, 1283, 1287, 1306, 1310, 1324, 1330, 1335, 1348, 1363, 1376, 1382, 1392, 1410, 1415, 1448, 1480, 1481, 1489, 1492, 1499, 1500, 1503, 1516, 1520, 1522, 2980, 2995, 3000, 3013, 3026, 3031, 3035, 3041, 3043, 3052, 3059, 3060, 3070, 3077, 3080, 3085, 3088, 3104, 3116, 3136, 3539
Zero-point energy: 842 kJ/mol
Entropy at 298.15 K (vibrations below 60 cm^-1 counted as 60): 460.4 J/(mol K)
Rotational constants (GHz): 1.027, 0.627, 0.488